Conformers (computed, isolated molecules, atoms numbered as in the SMILES, hydrogens last, from a machine-learned potential, ±0.004 eV)

C[C@H]1CCN(C=O)C1:

conformer,shape,relative energy (eV)
1,C4-N5-C6-O7 179°,0.000
2,C4-N5-C6-O7 -6°,0.010

C[C@H]1CCN(N(C)C)C1:

conformer,shape,relative energy (eV)
1,C4-N5-N6-C7 82°,0.000
2,C4-N5-N6-C7 154°,0.001
3,C4-N5-N6-C7 -84°,0.003
4,C4-N5-N6-C7 67°,0.040

C[C@H]1CCN(N)C1:

conformer,shape,relative energy (eV)
1,C4-N5-N6-H16 36°,0.000
2,C4-N5-N6-H16 -81°,0.002
3,C4-N5-N6-H16 -67°,0.093
4,C4-N5-N6-H16 70°,0.095
5,C4-N5-N6-H16 -174°,0.147

C[C@H]1CCN(O)C1:

conformer,shape,relative energy (eV)
1,C4-N5-O6-H16 -125°,0.000
2,C4-N5-O6-H16 124°,0.003
3,C4-N5-O6-H16 -126°,0.010

C[C@H]1CCN([N+](=O)[O-])C1:

conformer,shape,relative energy (eV)
1,C4-N5-N6-O7 -165°,0.000
2,C4-N5-N6-O7 -160°,0.023
3,C4-N5-N6-O7 34°,0.140
4,C4-N5-N6-O7 154°,0.146

CC[C@H]1CCN(Br)C1:

conformer,shape,relative energy (eV)
1,C1-C2-C3-C4 -179°,0.000
2,C1-C2-C3-C4 68°,0.004
3,C1-C2-C3-C4 171°,0.012
4,C1-C2-C3-C4 -64°,0.042
5,C1-C2-C3-C4 63°,0.049